Computed geometry and vibrations (isolated molecules, Å, at the energy minimum)

C=C(C)/C(C)=C\C1CC1, C9H14:

23
C=C(C)/C(C)=C\C1CC1
C 1.7896 1.0899 0.5172
C 1.5425 -0.0339 -0.1651
C 2.5671 -1.1304 -0.2623
C 0.2706 -0.2360 -0.8991
C 0.3920 -0.7026 -2.3250
C -0.9388 -0.0466 -0.3472
C -1.2465 0.3214 1.0454
C -2.2954 1.3785 1.3028
C -2.5962 -0.0588 1.6000
H 2.7249 1.2272 1.0433
H 1.0677 1.8937 0.5523
H 2.1373 -2.0912 0.0252
H 3.4176 -0.9211 0.3831
H 2.9332 -1.2350 -1.2844
H -0.5842 -0.7276 -2.8050
H 1.0446 -0.0430 -2.8995
H 0.8197 -1.7050 -2.3781
H -1.8072 -0.2057 -0.9819
H -0.4187 0.2987 1.7374
H -2.1361 2.0496 2.1330
H -2.7665 1.8232 0.4388
H -2.6464 -0.3664 2.6331
H -3.2708 -0.5787 0.9358

Vibrational wavenumbers, cm⁻¹: 45, 78, 143, 154, 184, 214, 249, 262, 341, 399, 432, 456, 570, 597, 719, 752, 787, 833, 863, 884, 920, 927, 952, 976, 1019, 1047, 1051, 1065, 1074, 1075, 1134, 1142, 1205, 1221, 1228, 1286, 1353, 1404, 1415, 1425, 1451, 1473, 1485, 1488, 1502, 1508, 1514, 1681, 1705, 3028, 3032, 3088, 3095, 3117, 3124, 3126, 3141, 3142, 3146, 3194, 3228, 3234, 3242
Zero-point energy: 536 kJ/mol
Entropy at 298.15 K (vibrations below 60 cm^-1 counted as 60): 412.3 J/(mol K)
Rotational constants (GHz): 2.722, 0.967, 0.823

C=C(C)/C(C)=C/C=O, C7H10O:

18
C=C(C)/C(C)=C/C=O
C 1.2685 -0.9108 -1.6063
C 0.2953 -0.1485 -1.0828
C -0.5874 0.6671 -1.9853
C 0.0712 -0.0940 0.3744
C 0.9749 -0.9242 1.2420
C -0.9178 0.6851 0.8688
C -1.2668 0.8499 2.2806
O -2.1732 1.5734 2.6441
H 1.4239 -0.9428 -2.6752
H 1.9258 -1.5127 -0.9982
H -0.5084 1.7309 -1.7614
H -1.6346 0.3865 -1.8741
H -0.3024 0.5149 -3.0232
H 2.0135 -0.6284 1.0963
H 0.7448 -0.8300 2.2966
H 0.8947 -1.9769 0.9723
H -1.5418 1.2648 0.2034
H -0.6804 0.2959 3.0279

Vibrational wavenumbers, cm⁻¹: 62, 122, 170, 179, 209, 248, 339, 376, 404, 419, 497, 560, 568, 721, 796, 896, 928, 936, 1001, 1004, 1038, 1059, 1072, 1123, 1192, 1303, 1376, 1414, 1427, 1438, 1452, 1494, 1495, 1500, 1513, 1648, 1673, 1724, 2978, 3042, 3052, 3107, 3111, 3136, 3163, 3171, 3200, 3252
Zero-point energy: 398 kJ/mol
Entropy at 298.15 K (vibrations below 60 cm^-1 counted as 60): 385.7 J/(mol K)
Rotational constants (GHz): 3.818, 1.183, 0.913

C=C(C)/C(C)=C/N, C6H11N:

18
C=C(C)/C(C)=C/N
C 1.2221 -1.5093 1.0856
C 0.1653 -0.7209 0.8248
C -1.0559 -0.8114 1.6992
C 0.1630 0.2211 -0.2986
C 1.4041 0.3390 -1.1360
C -0.9387 0.9500 -0.5674
N -1.0757 1.9018 -1.5747
H 1.1990 -2.2004 1.9159
H 2.1196 -1.4902 0.4859
H -0.8965 -1.5362 2.4936
H -1.2871 0.1511 2.1571
H -1.9314 -1.1223 1.1274
H 1.5836 -0.5675 -1.7170
H 1.3547 1.1781 -1.8269
H 2.2795 0.5000 -0.5064
H -1.8102 0.8666 0.0652
H -0.4697 1.7860 -2.3687
H -2.0255 2.0645 -1.8592

Vibrational wavenumbers, cm⁻¹: 68, 133, 207, 238, 241, 290, 359, 408, 452, 474, 544, 553, 620, 724, 753, 880, 900, 930, 1006, 1026, 1054, 1067, 1118, 1173, 1253, 1366, 1392, 1415, 1437, 1448, 1489, 1493, 1506, 1518, 1654, 1665, 1713, 3033, 3034, 3093, 3094, 3121, 3131, 3158, 3205, 3244, 3581, 3684
Zero-point energy: 418 kJ/mol
Entropy at 298.15 K (vibrations below 60 cm^-1 counted as 60): 369.7 J/(mol K)
Rotational constants (GHz): 4.203, 1.913, 1.339

C=C(C)/C(C)=C\N, C6H11N:

18
C=C(C)/C(C)=C\N
C 1.9247 0.0401 0.0047
C 0.6911 -0.2657 -0.4244
C 0.4896 -1.3046 -1.4939
C -0.5233 0.3914 0.0977
C -1.6099 0.7331 -0.8857
C -0.7068 0.6597 1.4036
N 0.1919 0.4562 2.4489
H 2.7910 -0.4696 -0.3949
H 2.0950 0.8289 0.7240
H 0.0762 -0.8571 -2.3985
H -0.2143 -2.0704 -1.1647
H 1.4320 -1.7831 -1.7514
H -2.4318 1.2435 -0.3865
H -2.0145 -0.1566 -1.3709
H -1.2370 1.3890 -1.6751
H -1.6351 1.1232 1.7137
H -0.2551 0.2320 3.3222
H 0.9363 -0.1898 2.2311

Vibrational wavenumbers, cm⁻¹: 72, 188, 215, 226, 254, 298, 323, 412, 413, 466, 582, 603, 693, 722, 760, 886, 927, 953, 1003, 1024, 1064, 1074, 1123, 1187, 1258, 1319, 1398, 1421, 1423, 1453, 1486, 1488, 1504, 1515, 1640, 1671, 1719, 3023, 3033, 3080, 3096, 3116, 3128, 3143, 3171, 3233, 3530, 3648
Zero-point energy: 418 kJ/mol
Entropy at 298.15 K (vibrations below 60 cm^-1 counted as 60): 365.7 J/(mol K)
Rotational constants (GHz): 3.279, 2.317, 1.522